**Computed interaction energies of FC/C=C/S and CC(C)=O, S···C (isolated molecules, molecules kept rigid in the shapes that they have in contact, zero with the same shapes far apart, ±0.4 kJ/mol)**

distance (Å): energy (kJ/mol)
3.27: -13
3.47: -21
3.67: -23
3.87: -22
4.07: -20
4.37: -16
4.67: -12
5.17: -8
5.67: -5
6.67: -3
7.67: -2
9.67: -1